## Calculated conformers (gas phase, atoms numbered as in the SMILES, hydrogens last, from a machine-learned potential, ±0.004 eV)

### O=C1CC[C@@H](c2ccccc2)C[C@H]1C(F)(F)F

conformer,shape,relative energy (eV)
1,C4-C5-C6-C7 -117°; C12-C13-C14-F15 61°,0.000
2,C4-C5-C6-C7 62°; C12-C13-C14-F15 -175°,0.139
3,C4-C5-C6-C7 103°; C12-C13-C14-F15 64°,0.181
4,C4-C5-C6-C7 -142°; C12-C13-C14-F15 68°,0.197

### O=C1CC[C@@H](c2ccccc2)C[C@H]1Cl

conformer,shape,relative energy (eV)
1,C4-C5-C6-C7 -117°,0.000
2,C4-C5-C6-C7 -177°,0.126
3,C4-C5-C6-C7 61°,0.130
4,C4-C5-C6-C7 53°,0.208